**Bond lengths and angles, computed (gas phase, atoms numbered as in the SMILES, hydrogens last)**

**COC(=O)C[C@@H](C)OC(=O)C[SiH3]**

bond      length (Å)
C1-O2     1.433
O2-C3     1.340
C3=O4     1.205
C3-C5     1.507
C5-C6     1.512
C6-C7     1.512
C6-O8     1.444
O8-C9     1.350
C9=O10    1.204
C9-C11    1.494
C11-Si12  1.887

angle        value (degrees)
C1-O2-C3     114.4
O2-C3-O4     123.6
O2-C3-C5     111.4
O4-C3-C5     125.0
C3-C5-C6     111.3
C5-C6-C7     112.9
C5-C6-O8     104.9
C7-C6-O8     109.9
C6-O8-C9     116.0
O8-C9-O10    123.8
O8-C9-C11    110.6
O10-C9-C11   125.6
C9-C11-Si12  111.2

**COC(=O)C[C@@H](C)OC(=O)Cc1cccs1**

bond     length (Å)
C1-O2    1.433
O2-C3    1.341
C3=O4    1.204
C3-C5    1.509
C5-C6    1.516
C6-C7    1.511
C6-O8    1.446
O8-C9    1.343
C9=O10   1.203
C9-C11   1.512
C11-C12  1.501
C12:C13  1.368
C13:C14  1.422
C14:C15  1.366
C15:S16  1.712
S16:C12  1.720

angle        value (degrees)
C1-O2-C3     114.8
O2-C3-O4     123.9
O2-C3-C5     111.1
O4-C3-C5     125.1
C3-C5-C6     112.2
C5-C6-C7     113.2
C5-C6-O8     105.1
C7-C6-O8     109.5
C6-O8-C9     116.5
O8-C9-O10    124.6
O8-C9-C11    110.4
O10-C9-C11   125.0
C9-C11-C12   111.5
C11-C12-C13  128.0

**COCC(=O)O[C@@H](C)CC#N**

bond     length (Å)
C1-O2    1.416
O2-C3    1.390
C3-C4    1.517
C4=O5    1.202
C4-O6    1.347
O6-C7    1.438
C7-C8    1.509
C7-C9    1.528
C9-C10   1.463
C10#N11  1.156

angle       value (degrees)
C1-O2-C3    112.8
O2-C3-C4    113.4
C3-C4-O5    126.2
C3-C4-O6    109.4
O5-C4-O6    124.3
C4-O6-C7    116.3
O6-C7-C8    106.4
O6-C7-C9    109.8
C8-C7-C9    113.3
C7-C9-C10   112.0
C9-C10-N11  178.9